## Deprotonation enthalpies, calculated (isolated molecules, 298.15 K, from a machine-learned potential, ±0.02 eV)

### CCCC(=O)OCF

ion formed	atom	deprotonation enthalpy (eV)
CC[CH-]C(=O)OCF	C	15.716

### N#CC1CCN(CO)CC1

ion formed	atom	deprotonation enthalpy (eV)
N#CC1CCN(C[O-])CC1	O	15.693
N#C[C-]1CCN(CO)CC1	C	16.077

### C=C(C)CC(C)c1nc(N(C)CNC(C)=O)ncc1S(C)(=O)=O

ion formed	atom	deprotonation enthalpy (eV)
C=C(C)CC(C)c1nc(N(C)C[N-]C(C)=O)ncc1S(C)(=O)=O	N	14.960
C=C(C)CC(C)c1nc(N(C)CNC(C)=O)ncc1S([CH2-])(=O)=O	C	15.350
C=C(C)CC(C)c1nc(N(C)CNC([CH2-])=O)ncc1S(C)(=O)=O	C	15.821

### CS(=O)(=O)COCN

ion formed	atom	deprotonation enthalpy (eV)
CS(=O)(=O)[CH-]OCN	C	15.760
[CH2-]S(=O)(=O)COCN	C	15.783

### O=S(=O)(CS)NCCl

ion formed	atom	deprotonation enthalpy (eV)
O=S(=O)(C[S-])NCCl	S	14.327
O=S(=O)([CH-]S)NCCl	C	15.277